## Computed reaction enthalpies from bond strengths (gas phase, 298.15 K, bond dissociation enthalpies in kJ/mol, from a machine-learned potential, ±1.9 kJ/mol)

CC(=O)CNCC#N + hydrogen, [H][H] -> CNCC(C)=O + hydrogen cyanide, C#N: ΔH -11.4 kJ/mol
  broken: C-C in CC(=O)CNCC#N 466.8, H-H in hydrogen, [H][H] 435.4
  formed: C-H in CNCC(C)=O 385.3, C-H in hydrogen cyanide, C#N 528.3